Enthalpies of isomers, calculated (isolated molecules, 298.15 K):

C14H15F4NO (±0.013 eV)

isomer: ΔH relative to the lowest isomer listed (eV)
- C[C@@H](c1ccc(F)cn1)[C@@H]1CO[C@H]2[C@@H](C1)[C@@H]2C(F)(F)F: 0.000
- C[C@@H](c1ccc(F)cn1)[C@@H]1CO[C@H]2[C@H](C1)[C@H]2C(F)(F)F: 1.538
- C[C@@H](c1ccc(F)cn1)[C@@H]1CO[C@@H]2[C@@H](C1)[C@@H]2C(F)(F)F: 1.497
- C[C@@H](c1ccc(F)cn1)[C@@H]1CO[C@@H]2[C@H](C1)[C@@H]2C(F)(F)F: 0.176

C12H13NOS (±0.011 eV)

- CC(=O)N[C@H]1C=C[C@H](c2cccs2)C=C1: 0.011
- CC(=O)N[C@H]1C=C[C@@H](c2cccs2)C=C1: 0.000

C16H24N4O4 (±0.04 eV)

- CC(=O)N[C@@H]1[C@@H](C(C)(C)C)[C@H](NC(=O)c2cnc[nH]2)C[C@H]1C(=O)O: 0.000
- C[C@@H]1CCO[C@@H]2C[C@H](NCc3ccnnn3)[C@H](C(=O)O)O[C@H](C)[C@@H]12: 4.476

C11H10FNO3 (±0.011 eV)

- NC(=O)[C@@H](O)/C=C\C(=O)c1ccc(F)cc1: 0.000
- NC(=O)[C@@H](O)/C=C/C(=O)c1ccc(F)cc1: 0.159